**Conformers (computed, isolated molecules, atoms numbered as in the SMILES, hydrogens last, from a machine-learned potential, ±0.4 kJ/mol)**

Cc1nncn1[C@@H](C)[C@@]1(OC(F)(F)F)CCC[C@@H]2CNS[C@@H]21:

conformer: shape, relative energy (kJ/mol)
1: C5-N6-C7-C8 -35°; N6-C7-C9-O10 71°; C7-C9-O10-C11 82°; C9-O10-C11-F12 -167°, 0.00
2: C5-N6-C7-C8 -55°; N6-C7-C9-O10 159°; C7-C9-O10-C11 123°; C9-O10-C11-F12 53°, 3.96
3: C5-N6-C7-C8 -56°; N6-C7-C9-O10 -88°; C7-C9-O10-C11 129°; C9-O10-C11-F12 169°, 13.83
4: C5-N6-C7-C8 -83°; N6-C7-C9-O10 32°; C7-C9-O10-C11 79°; C9-O10-C11-F12 -43°, 18.02
5: C5-N6-C7-C8 -78°; N6-C7-C9-O10 16°; C7-C9-O10-C11 76°; C9-O10-C11-F12 -160°, 27.55

Cc1nncn1[C@@H](C)[C@@]1(OC(F)(F)F)CCC[C@H]2CNS[C@H]21:

1: C5-N6-C7-C8 -57°; N6-C7-C9-O10 67°; C7-C9-O10-C11 -104°; C9-O10-C11-F12 -86°; C7 on C9 equatorial; O10 on C9 axial; C19 on C18 equatorial; S21 on C22 axial, 0.00
2: C5-N6-C7-C8 -45°; N6-C7-C9-O10 65°; C7-C9-O10-C11 86°; C9-O10-C11-F12 73°, 4.17
3: C5-N6-C7-C8 -53°; N6-C7-C9-O10 170°; C7-C9-O10-C11 102°; C9-O10-C11-F12 -18°; C7 on C9 equatorial; O10 on C9 axial; C19 on C18 equatorial; S21 on C22 axial, 10.73
4: C5-N6-C7-C8 135°; N6-C7-C9-O10 -65°; C7-C9-O10-C11 173°; C9-O10-C11-F12 -172°, 17.31

Cc1nncn1[C@@H](C)C[C@](C)(CN)n1ncc(C#N)c1NC(N)=O:

1: C5-N6-C7-C8 -72°; N6-C7-C9-C10 104°; C7-C9-C10-C11 -169°; C9-C10-C12-N13 -60°; C10-C12-N13-H40 -82°; hydrogen bond N21-H···N3 2.21 Å, 0.00
2: C5-N6-C7-C8 128°; N6-C7-C9-C10 48°; C7-C9-C10-C11 -85°; C9-C10-C12-N13 61°; C10-C12-N13-H40 88°, 11.25
3: C5-N6-C7-C8 129°; N6-C7-C9-C10 75°; C7-C9-C10-C11 177°; C9-C10-C12-N13 169°; C10-C12-N13-H40 -58°; hydrogen bond N23-H···N3 2.09 Å, 20.05
4: C5-N6-C7-C8 138°; N6-C7-C9-C10 39°; C7-C9-C10-C11 -79°; C9-C10-C12-N13 -53°; C10-C12-N13-H40 -61°; hydrogen bond N23-H···N4 2.10 Å, 21.98
5: C5-N6-C7-C8 108°; N6-C7-C9-C10 74°; C7-C9-C10-C11 -53°; C9-C10-C12-N13 -63°; C10-C12-N13-H40 153°; hydrogen bond N13-H···O24 2.26 Å, 29.60